# Computed reaction energies (isolated molecules, 298.15 K, ±0.03 eV)

reaction	heat of reaction (eV)
CC(CC1CO1)OC(=O)CC1CC1 + chlorine, ClCl → CC(CC1OC1Cl)OC(=O)CC1CC1 + hydrogen chloride, Cl	-1.373
NC(=O)C1CCC(C2CC2)CC1 + methane, C → CC1CCC(C2CC2)CC1 + formamide, NC=O	0.345
C=CC(SC=CC(=O)O)B(O)O + hydrogen bromide, Br → C=CC(SCC(Br)C(=O)O)B(O)O	-0.402
N#CCOC(=O)C(O)C(N)=O + methane, C → acetamide, CC(N)=O + N#CCOC(=O)CO	0.228